## Geometry (calculated, gas phase, Å, at the energy minimum)

26
C8H12O5S
H 0.267 1.201 2.950
C -0.208 -0.728 -1.786
C 2.887 0.950 -0.870
O 0.952 -0.755 0.901
H 3.146 1.724 -0.155
H 1.725 -0.593 -2.649
O -2.707 -1.449 1.737
C -1.647 -1.267 0.843
O 0.732 1.976 -0.883
H -1.304 -2.193 0.376
C 0.948 0.094 -2.325
H -0.451 1.562 1.350
H -2.886 0.373 0.136
C -1.394 0.032 -1.297
H 3.541 1.006 -1.741
O -0.171 -1.938 -1.785
H 0.588 0.670 -3.181
H -2.389 -2.016 2.449
O -0.180 -1.545 2.972
H -1.488 0.979 2.711
H 3.013 -0.035 -0.421
C 1.460 1.102 -1.301
H -1.701 0.884 -1.888
C -2.041 -0.236 -0.161
S -0.182 -0.735 1.783
C -0.511 0.936 2.237
SMILES: CC(=O)CC(=O)/C=C\[C@H](O)S(C)(=O)=O